# Conformers of CC(=O)NCOC(=O)c1cccc(CO)c1 (computed, gas phase, atoms numbered as in the SMILES, hydrogens last, machine-learned potential, ±0.1 kcal/mol)

conformer: shape | relative energy (kcal/mol)
1: C1-C2-N4-C5 -174°; C2-N4-C5-O6 89°; N4-C5-O6-C7 69°; C5-O6-C7-O8 -1°; O6-C7-C9-C10 1° | 0.00
2: C1-C2-N4-C5 -173°; C2-N4-C5-O6 88°; N4-C5-O6-C7 69°; C5-O6-C7-O8 0°; O6-C7-C9-C10 -174° | 0.03
3: C1-C2-N4-C5 -173°; C2-N4-C5-O6 92°; N4-C5-O6-C7 68°; C5-O6-C7-O8 -1°; O6-C7-C9-C10 178° | 0.37
4: C1-C2-N4-C5 -175°; C2-N4-C5-O6 90°; N4-C5-O6-C7 68°; C5-O6-C7-O8 -1°; O6-C7-C9-C10 1° | 0.69
5: C1-C2-N4-C5 175°; C2-N4-C5-O6 -89°; N4-C5-O6-C7 -69°; C5-O6-C7-O8 1°; O6-C7-C9-C10 -2° | 1.41